Conformers of C=C[C@H]1CC[C@H]1[C@H](C=O)c1c(Br)ncc2nc(Cl)ccc12, computed (isolated molecules, atoms numbered as in the SMILES, hydrogens last, machine-learned potential, ±0.4 kJ/mol)

conformer	shape	ΔE (kJ/mol)
1	C1-C2-C3-C4 7°; C5-C6-C7-C8 -73°; C6-C7-C8-O9 -11°; C6-C7-C10-C11 -122°	0.00
2	C1-C2-C3-C4 141°; C5-C6-C7-C8 -73°; C6-C7-C8-O9 -9°; C6-C7-C10-C11 -121°	0.18
3	C1-C2-C3-C4 132°; C5-C6-C7-C8 -68°; C6-C7-C8-O9 24°; C6-C7-C10-C11 68°	6.22
4	C1-C2-C3-C4 7°; C5-C6-C7-C8 -74°; C6-C7-C8-O9 -130°; C6-C7-C10-C11 -120°	7.17
5	C1-C2-C3-C4 10°; C5-C6-C7-C8 -76°; C6-C7-C8-O9 18°; C6-C7-C10-C11 67°	9.63